## Computed reaction enthalpies from bond strengths (isolated molecules, 298.15 K, bond dissociation enthalpies in kJ/mol, ±3 kJ/mol)

CCCCOP(=O)(OC)OC + CCl → CCCOP(=O)(OC)OC + CCCl; broken C-C in CCCCOP(=O)(OC)OC 379, C-Cl in CCl 350; formed C-C in CCCOP(=O)(OC)OC 382, C-Cl in CCCl 354; ΔH 729 - 736 = -7 kJ/mol

COc1cc(Cc2ccccc2)c(C(=O)O)o1 + N → COc1cc(Cc2ccccc2)c(C(N)=O)o1 + O; broken C-O in COc1cc(Cc2ccccc2)c(C(=O)O)o1 451, N-H in N 449; formed C-N in COc1cc(Cc2ccccc2)c(C(N)=O)o1 417, O-H in O 496; ΔH 900 - 913 = -13 kJ/mol